# Computed isomers of C9H7F4NO (gas phase, 298.15 K, ±3 kJ/mol)

| isomer | ΔH relative to the lowest isomer listed (kJ/mol) |
| --- | --- |
| O=C(CF)Nc1cccc(C(F)(F)F)c1 | 9.5 |
| O=C(NCF)c1cccc(C(F)(F)F)c1 | 1.6 |
| O=C(CC(F)(F)F)Nc1cccc(F)c1 | 0.0 |